## Calculated proton affinities (isolated molecules, 298.15 K, machine-learned potential, ±0.6 kcal/mol)

### COc1ccc(CCc2ccncc2)cc1

ion formed                  atom  proton affinity (kcal/mol)
COc1ccc(CCc2cc[nH+]cc2)cc1  N     231.0
C[OH+]c1ccc(CCc2ccncc2)cc1  O     189.3

### C#Cc1ccc2cc(OC)oc2c1

ion formed                atom  proton affinity (kcal/mol)
C#Cc1ccc2cc([OH+]C)oc2c1  O     176.3

### CN(C)c1c[nH]c2cc(C3CC3)ccc12

ion formed                        atom  proton affinity (kcal/mol)
C[NH+](C)c1c[nH]c2cc(C3CC3)ccc12  N     230.7